Bond strengths of C#CCC=CC=CCO, computed (gas phase, 298.15 K, from a machine-learned potential, ±2 kJ/mol)

| bond | radicals formed | bond dissociation enthalpy (kJ/mol) |
| --- | --- | --- |
| C-O | C#CCC=CC=C[CH2] + [OH] | 310.2 |
| C-H | C#C[CH]C=CC=CCO + [H] | 312.8 |
| C-H | C#CCC=CC=C[CH]O + [H] | 323.3 |
| C-C | C#C[CH2] + [CH]=CC=CCO | 379.2 |
| C-C | [CH]=CC=CCC#C + [CH2]O | 413.1 |
| C-H | C#CCC=[C]C=CCO + [H] | 432.2 |
| C-H | C#CCC=C[C]=CCO + [H] | 432.4 |
| C-C | [C]#C + [CH2]C=CC=CCO | 438.7 |
| O-H | C#CCC=CC=CC[O] + [H] | 442.5 |
| C-H | C#CC[C]=CC=CCO + [H] | 461.6 |
| C-H | C#CCC=CC=[C]CO + [H] | 462.3 |
| C-C | [CH]=CCC#C + [CH]=CCO | 493.1 |
| C-H | [C]#CCC=CC=CCO + [H] | 558.4 |